## Conformers (calculated, gas phase, atoms numbered as in the SMILES, hydrogens last, ±0.1 kcal/mol)

### NCCSSCc1ccc(F)cc1

conformer: shape, ΔE (kcal/mol)
1: H14-N1-C2-C3 -63°; N1-C2-C3-S4 63°; C2-C3-S4-S5 61°; C3-S4-S5-C6 89°; S4-S5-C6-C7 -62°, 0.00
2: H14-N1-C2-C3 59°; N1-C2-C3-S4 -178°; C2-C3-S4-S5 61°; C3-S4-S5-C6 87°; S4-S5-C6-C7 -61°, 0.68
3: H14-N1-C2-C3 -67°; N1-C2-C3-S4 179°; C2-C3-S4-S5 -66°; C3-S4-S5-C6 -89°; S4-S5-C6-C7 62°, 1.03
4: H14-N1-C2-C3 58°; N1-C2-C3-S4 66°; C2-C3-S4-S5 -176°; C3-S4-S5-C6 -91°; S4-S5-C6-C7 58°, 1.65
5: H14-N1-C2-C3 -64°; N1-C2-C3-S4 64°; C2-C3-S4-S5 68°; C3-S4-S5-C6 86°; S4-S5-C6-C7 -179°, 1.82

### NCCSSCc1ccc(N)cc1

1: H14-N1-C2-C3 58°; N1-C2-C3-S4 -59°; C2-C3-S4-S5 -57°; C3-S4-S5-C6 -87°; S4-S5-C6-C7 59°, 0.00
2: H14-N1-C2-C3 -59°; N1-C2-C3-S4 -175°; C2-C3-S4-S5 58°; C3-S4-S5-C6 85°; S4-S5-C6-C7 -61°, 0.51
3: H14-N1-C2-C3 60°; N1-C2-C3-S4 -69°; C2-C3-S4-S5 172°; C3-S4-S5-C6 -91°; S4-S5-C6-C7 58°, 0.69
4: H14-N1-C2-C3 173°; N1-C2-C3-S4 175°; C2-C3-S4-S5 -157°; C3-S4-S5-C6 87°; S4-S5-C6-C7 -58°, 0.96
5: H14-N1-C2-C3 -179°; N1-C2-C3-S4 -64°; C2-C3-S4-S5 -69°; C3-S4-S5-C6 -86°; S4-S5-C6-C7 179°, 1.68

### NCCSSCc1cccs1

1: H12-N1-C2-C3 -60°; N1-C2-C3-S4 177°; C2-C3-S4-S5 -64°; C3-S4-S5-C6 -89°; S4-S5-C6-C7 60°, 0.00
2: H12-N1-C2-C3 69°; N1-C2-C3-S4 -177°; C2-C3-S4-S5 66°; C3-S4-S5-C6 89°; S4-S5-C6-C7 -61°, 0.25
3: H12-N1-C2-C3 -60°; N1-C2-C3-S4 69°; C2-C3-S4-S5 -170°; C3-S4-S5-C6 91°; S4-S5-C6-C7 -59°, 0.59
4: H12-N1-C2-C3 -59°; N1-C2-C3-S4 177°; C2-C3-S4-S5 -60°; C3-S4-S5-C6 -86°; S4-S5-C6-C7 64°, 0.83
5: H12-N1-C2-C3 -61°; N1-C2-C3-S4 -68°; C2-C3-S4-S5 157°; C3-S4-S5-C6 89°; S4-S5-C6-C7 -56°, 0.95

### NCSSCC(=O)O

1: H9-N1-C2-S3 -53°; N1-C2-S3-S4 -43°; C2-S3-S4-C5 -87°; S3-S4-C5-C6 79°; S4-C5-C6-O7 1°, 0.00
2: H9-N1-C2-S3 64°; N1-C2-S3-S4 -75°; C2-S3-S4-C5 100°; S3-S4-C5-C6 -92°; S4-C5-C6-O7 5°; hydrogen bond N1-H···O7 2.08 Å, 1.23
3: H9-N1-C2-S3 60°; N1-C2-S3-S4 -58°; C2-S3-S4-C5 -80°; S3-S4-C5-C6 -47°; S4-C5-C6-O7 115°, 1.74
4: H9-N1-C2-S3 -57°; N1-C2-S3-S4 172°; C2-S3-S4-C5 90°; S3-S4-C5-C6 -80°; S4-C5-C6-O7 91°, 1.85
5: H9-N1-C2-S3 -63°; N1-C2-S3-S4 69°; C2-S3-S4-C5 -93°; S3-S4-C5-C6 128°; S4-C5-C6-O7 96°, 2.12

### NCSSCC(N)=O

1: H9-N1-C2-S3 58°; N1-C2-S3-S4 60°; C2-S3-S4-C5 83°; S3-S4-C5-C6 80°; S4-C5-C6-N7 -71°, 0.00
2: H9-N1-C2-S3 60°; N1-C2-S3-S4 -103°; C2-S3-S4-C5 86°; S3-S4-C5-C6 -84°; S4-C5-C6-N7 -80°; hydrogen bond N1-H···O8 2.04 Å, 0.06
3: H9-N1-C2-S3 61°; N1-C2-S3-S4 76°; C2-S3-S4-C5 -91°; S3-S4-C5-C6 119°; S4-C5-C6-N7 -75°; hydrogen bond N7-H···N1 2.03 Å, 0.42
4: H9-N1-C2-S3 61°; N1-C2-S3-S4 178°; C2-S3-S4-C5 -85°; S3-S4-C5-C6 -60°; S4-C5-C6-N7 -37°, 0.79
5: H9-N1-C2-S3 -62°; N1-C2-S3-S4 -64°; C2-S3-S4-C5 82°; S3-S4-C5-C6 51°; S4-C5-C6-N7 47°, 1.12

### NCSSCC1CCC1

1: H10-N1-C2-S3 58°; N1-C2-S3-S4 55°; C2-S3-S4-C5 93°; S3-S4-C5-C6 -64°; S4-C5-C6-C7 -167°, 0.00
2: H10-N1-C2-S3 60°; N1-C2-S3-S4 -61°; C2-S3-S4-C5 -86°; S3-S4-C5-C6 179°; S4-C5-C6-C7 -70°, 1.06
3: H10-N1-C2-S3 -60°; N1-C2-S3-S4 61°; C2-S3-S4-C5 87°; S3-S4-C5-C6 -179°; S4-C5-C6-C7 173°, 1.84
4: H10-N1-C2-S3 -60°; N1-C2-S3-S4 179°; C2-S3-S4-C5 88°; S3-S4-C5-C6 68°; S4-C5-C6-C7 172°, 1.93
5: H10-N1-C2-S3 -55°; N1-C2-S3-S4 -59°; C2-S3-S4-C5 97°; S3-S4-C5-C6 -179°; S4-C5-C6-C7 173°, 2.40